Conformers of CN[C@H]1CC[C@H]2N[C@H](C)[C@@H]2[C@@H]1Cl, computed (gas phase, atoms numbered as in the SMILES, hydrogens last, ±0.1 kcal/mol):

conformer: shape, energy above the lowest (kcal/mol)
1: C1-N2-C3-C4 154°; N2 on C3 axial; N7 on C6 equatorial; C8 on C10 equatorial; Cl12 on C11 axial, 0.00
2: C1-N2-C3-C4 157°; N2 on C3 axial; N7 on C6 equatorial; C8 on C10 equatorial; Cl12 on C11 axial, 2.37
3: C1-N2-C3-C4 80°; N2 on C3 axial; N7 on C6 equatorial; C8 on C10 equatorial; Cl12 on C11 axial, 3.45
4: C1-N2-C3-C4 167°, 4.55
5: C1-N2-C3-C4 -69°; N2 on C3 axial; N7 on C6 equatorial; C8 on C10 equatorial; Cl12 on C11 axial, 5.20